Computed enthalpies of isomers (gas phase, 298.15 K)

C7H9Br (±0.18 kcal/mol)

isomer	relative enthalpy (kcal/mol)
C=C/C=C\[C@H]1C[C@@H]1Br	1.3
C=C/C=C/[C@H]1C[C@H]1Br	1.0
C=C/C=C\[C@H]1C[C@H]1Br	2.2
C=C/C=C/[C@H]1C[C@@H]1Br	0.0

C10H18N2O (±0.2 kcal/mol)

isomer	relative enthalpy (kcal/mol)
CC(=O)N[C@H]1CCN[C@H]2CCC[C@H]21	0.0
CC(=O)N[C@H]1CCN[C@@H]2CCC[C@@H]21	0.7
CC(=O)N[C@H]1CCN[C@@H]2CCC[C@H]21	2.8
CC(=O)N[C@H]1CCN[C@H]2CCC[C@@H]21	0.6

C10H8N2 (±0.5 kcal/mol)

isomer	relative enthalpy (kcal/mol)
N#CC(C#N)Cc1ccccc1	8.6
N#CCCc1ccc(C#N)cc1	0.0

C16H25NO4 (±0.3 kcal/mol)

isomer	relative enthalpy (kcal/mol)
CO[C@]1(C(=O)O)CCC[C@H]1C[C@@]1(C(N)=O)C[C@H]2[C@@H]1C[C@H]2C	2.7
CO[C@]1(C(=O)O)CCC[C@H]1C[C@@]1(C(N)=O)C[C@H]2[C@@H](C)C[C@H]21	4.0
CO[C@]1(C(=O)O)CCC[C@H]1C[C@]1(C(N)=O)C[C@@H]2[C@@H](C)C[C@@H]21	0.0

C15H22N2OS2 (±0.3 kcal/mol)

isomer	relative enthalpy (kcal/mol)
c1cncc(CS[C@H]2CCN[C@H]3CCOCC[C@H]3S2)c1	1.5
c1cncc(CS[C@H]2CCN[C@H]3CCOCC[C@@H]3S2)c1	4.0
c1cncc(CS[C@H]2CCN[C@@H]3CCOCC[C@@H]3S2)c1	0.7
c1cncc(CS[C@H]2CCN[C@@H]3CCOCC[C@H]3S2)c1	0.0

C5H11BrOSi (±0.18 kcal/mol)

isomer	relative enthalpy (kcal/mol)
C[Si](C)(C)O/C=C\Br	0.0
C[Si](C)(C)O/C=C/Br	1.2

C5H7ClO3S (±0.5 kcal/mol)

isomer	relative enthalpy (kcal/mol)
CC(=O)OCSC(=O)CCl	10.7
O=C(O)CCSC(=O)CCl	0.0
CSCC(=O)OC(=O)CCl	11.2
CS(=O)(=O)CC(=O)/C=C/Cl	37.3
COC(=O)CC(=O)SCCl	12.7

C15H19N (±0.3 kcal/mol)

isomer	relative enthalpy (kcal/mol)
CC(C)/C=C/C=C\C=C/c1ccc(N)cc1	4.0
CC(C)/C=C/C=C/C=C\c1ccc(N)cc1	2.5
CC(C)/C=C/C=C\C=C\c1ccc(N)cc1	1.4
CC(C)/C=C/C=C/C=C/c1ccc(N)cc1	0.0